Enthalpies of homolysis of CC(C)COC(=O)C(O)C#N (calculated, isolated molecules, 298.15 K, from a machine-learned potential, ±0.5 kcal/mol)

bond: radicals formed | enthalpy of homolysis (kcal/mol)
C-C: [CH3] (methyl radical) + C[CH]COC(=O)C(O)C#N | 89.0
C-C: C[CH]C (isopropyl radical) + [CH2]OC(=O)C(O)C#N | 90.8
C-O: [CH2]C(C)C + N#CC(O)C([O])=O | 96.9
C-O: CC(C)C[O] + N#CC(O)[C]=O | 104.1
C-C: CC(C)CO[C]=O + N#C[CH]O | 78.6
C-O: CC(C)COC(=O)[CH]C#N + [OH] (hydroxyl radical) | 83.0
C-C: CC(C)COC(=O)[CH]O + [C]#N | 99.4
C-H: [CH2]C(C)COC(=O)C(O)C#N + [H] (hydrogen atom) | 102.6
C-H: C[C](C)COC(=O)C(O)C#N + [H] (hydrogen atom) | 96.7
C-H: CC(C)[CH]OC(=O)C(O)C#N + [H] (hydrogen atom) | 99.7
C-H: CC(C)COC(=O)[C](O)C#N + [H] (hydrogen atom) | 82.3
O-H: CC(C)COC(=O)C([O])C#N + [H] (hydrogen atom) | 112.6